Deprotonation enthalpies of CSCP(=O)(O)O (calculated, isolated molecules, 298.15 K, from a machine-learned potential, ±0.4 kcal/mol)

{"ion_formed": "CSCP(=O)([O-])O", "atom": "O", "deprotonation_enthalpy_kcal_per_mol": 327.3}